## Computed electron affinities of radicals (isolated molecules, 298.15 K, ±0.5 kcal/mol)

radical                             anion                                electron affinity (kcal/mol)
CP(C)C1CC1(C)[S]                    CP(C)C1CC1(C)[S-]                    49.8
CP(C)C1CC1[N]S(=O)(=O)C12CCCC1CCC2  CP(C)C1CC1[N-]S(=O)(=O)C12CCCC1CCC2  65.7
CP(C)C1CCC(F)([S])C1                CP(C)C1CCC(F)([S-])C1                59.4
CP(C)C1CCC([O])C1                   CP(C)C1CCC([O-])C1                   49.4
CP(C)C1CCC2(CCc3ccncc3)CC[N]CC12    CP(C)C1CCC2(CCc3ccncc3)CC[N-]CC12    27.4